Distorted molecules, calculated positions (Å) and forces (eV/Å, ±0.009). Atoms in the order of the SMILES, hydrogens last

C=C[C@H](N/C=C\COC)c1ccncc1

Energy above the relaxed shape: 0.670 eV

atom x y z Fx Fy Fz
C1 0.560 -2.356 2.644 1.366 0.719 -1.194
C2 1.422 -1.833 1.728 -1.573 0.557 1.028
C3 1.233 -0.459 1.085 0.328 -0.076 0.356
N4 -0.014 0.173 1.483 0.101 -1.070 -0.073
C5 -0.097 1.528 1.397 -2.971 1.686 -0.844
C6 -1.271 2.221 1.105 2.733 -1.593 0.498
C7 -2.546 1.557 0.803 -1.426 0.912 -1.953
O8 -2.445 0.406 -0.070 -0.294 0.186 1.386
C9 -2.034 0.739 -1.357 0.887 -0.098 -0.256
C10 1.374 -0.519 -0.420 -2.273 -3.700 0.798
C11 1.935 0.451 -1.140 1.313 2.319 -1.162
C12 1.934 0.388 -2.527 0.257 0.232 -0.748
N13 1.366 -0.611 -3.229 1.415 2.524 -0.781
C14 0.811 -1.530 -2.533 -2.160 -4.561 1.078
C15 0.773 -1.622 -1.120 1.324 2.852 -0.978
H16 0.809 -3.310 3.083 -0.283 -0.042 0.076
H17 -0.307 -1.789 2.953 0.007 -0.178 0.090
H18 2.295 -2.372 1.430 0.417 -0.271 -0.155
H19 1.984 0.248 1.435 0.450 -0.243 0.202
H20 -0.816 -0.291 1.077 -0.189 0.056 -0.003
H21 0.780 2.105 1.564 0.738 0.157 0.242
H22 -1.214 3.277 1.112 -0.009 0.834 0.007
H23 -3.268 2.324 0.309 1.057 -1.156 0.704
H24 -3.026 1.226 1.696 -0.427 -0.554 0.567
H25 -2.705 1.455 -1.788 -0.486 0.481 -0.402
H26 -1.022 1.174 -1.352 -0.177 -0.147 -0.100
H27 -2.037 -0.175 -1.949 0.028 0.091 0.041
H28 2.387 1.308 -0.640 -0.028 -0.170 -0.202
H29 2.429 1.161 -3.123 -0.242 -0.232 0.279
H30 0.358 -2.401 -3.147 0.613 1.453 1.115
H31 0.293 -2.391 -0.591 -0.497 -0.967 0.383

COCCNC(=O)CN(C)C

Energy above the relaxed shape: 1.654 eV

atom x y z Fx Fy Fz
C1 -1.766 2.780 -0.935 -1.171 4.506 4.743
O2 -0.534 2.258 -0.849 1.886 -0.672 -0.838
C3 0.208 2.571 0.294 -1.119 -1.175 1.542
C4 1.534 1.856 0.201 -3.101 -2.378 4.081
N5 1.355 0.397 0.174 0.496 2.005 -2.280
C6 1.048 -0.315 1.214 0.656 0.996 5.113
O7 1.083 0.157 2.393 -0.286 -0.584 -1.991
C8 0.799 -1.746 1.048 -2.899 -0.534 -2.527
N9 0.197 -1.928 -0.399 2.664 -2.349 2.078
C10 -1.166 -1.531 -0.470 -0.512 1.895 2.783
C11 0.293 -3.410 -0.652 0.479 1.022 -2.796
H12 -2.221 2.591 -1.807 -1.313 -0.959 -3.248
H13 -2.432 2.461 -0.089 0.423 -0.082 -0.560
H14 -1.808 4.009 -0.793 0.419 -2.656 -0.477
H15 0.375 3.617 0.437 0.056 1.024 -0.365
H16 -0.378 2.252 1.217 0.772 0.094 -0.926
H17 2.069 2.038 1.099 0.616 0.488 0.700
H18 2.023 2.166 -0.593 2.475 1.211 -3.878
H19 1.237 -0.012 -0.724 -0.192 -0.566 -0.471
H20 1.668 -2.341 1.190 0.891 -0.285 -0.344
H21 0.067 -2.117 1.781 0.078 0.391 -0.038
H22 -1.278 -0.411 -0.261 0.201 -1.485 -0.112
H23 -1.502 -1.678 -1.429 -0.863 -0.439 -2.277
H24 -1.822 -2.095 0.235 0.229 0.319 -0.256
H25 -0.043 -3.541 -1.762 0.412 -0.109 1.961
H26 -0.354 -3.987 0.004 -0.060 -0.174 0.173
H27 1.365 -3.765 -0.617 -1.238 0.496 0.207